## Enthalpies of isomers (computed, gas phase, 298.15 K)

### C14H17NO2 (±3 kJ/mol)

isomer: enthalpy above the lowest of these (kJ/mol)
O=C(CCc1ccccc1)O/N=C\C1CCC1: 275
COc1cc(N(C)C)oc1Cc1ccccc1: 225
COc1ccc([C@H]2NC(=O)[C@@H]2C2CCC2)cc1: 204
C=C[C@@H](C[C@@H](C=C)C(=O)OC)c1ccncc1: 186
C=CO[C@H](/C=C\NC(C)=O)c1ccc(C)cc1: 151
CC(=O)N[C@H]1CCC(=O)[C@H](c2ccccc2)C1: 0

### C13H22 (±1 kJ/mol)

C1CC[C@H]2CC[C@H]3C[C@@H]3CC[C@@H]2C1: 23
C1CC[C@H]2CC[C@@H]3C[C@H]3CC[C@@H]2C1: 8
C1CC[C@@H]2CC[C@H]3C[C@H]3CC[C@@H]2C1: 7
C1CC[C@H]2CC[C@@H]3C[C@@H]3CC[C@@H]2C1: 0

### C7H8F3NO2 (±1 kJ/mol)

C=C[C@H](O/C=C\C(N)=O)C(F)(F)F: 3
C=C[C@H](O/C=C/C(N)=O)C(F)(F)F: 0

### C12H13F2NO2 (±1.1 kJ/mol)

NC(=O)[C@]1(F)C[C@H]1Cc1oc(F)c2c1CCC2: 2
NC(=O)[C@]1(F)C[C@@H]1Cc1oc(F)c2c1CCC2: 0